Vibrations (calculated, isolated molecules, harmonic)

**CP(C)[C@H]1C[C@@H]([Si](C)(C)C)CCCO1, C11H25OPSi**

Frequencies (harmonic, cm-1): 25, 44, 72, 81, 101, 129, 144, 154, 160, 166, 175, 188, 195, 198, 204, 212, 236, 245, 254, 267, 306, 326, 362, 395, 421, 488, 562, 623, 675, 683, 695, 698, 712, 730, 760, 765, 786, 816, 831, 839, 858, 860, 871, 881, 899, 905, 920, 958, 971, 1041, 1049, 1064, 1100, 1116, 1148, 1175, 1211, 1249, 1273, 1281, 1287, 1287, 1295, 1307, 1320, 1325, 1336, 1356, 1377, 1386, 1393, 1412, 1458, 1460, 1461, 1464, 1468, 1471, 1473, 1476, 1477, 1477, 1485, 1487, 1497, 1513, 2969, 2989, 2992, 3016, 3023, 3025, 3026, 3027, 3030, 3033, 3036, 3065, 3066, 3069, 3091, 3105, 3107, 3108, 3110, 3112, 3112, 3121, 3124, 3124, 3131
Zero-point energy: 897 kJ/mol
Entropy at 298.15 K (vibrations below 60 cm^-1 counted as 60): 591.7 J/(mol K)
Rotational constants (GHz): 0.858, 0.305, 0.258

**C=CCOC(=O)c1cccc(S(C)(=O)=O)c1, C11H12O4S**

Frequencies (harmonic, cm-1): 23, 30, 47, 78, 88, 108, 116, 180, 194, 222, 256, 273, 306, 318, 342, 364, 399, 429, 460, 467, 516, 537, 558, 654, 683, 694, 750, 762, 795, 838, 861, 936, 950, 957, 970, 975, 978, 989, 1003, 1015, 1018, 1027, 1104, 1111, 1153, 1182, 1191, 1195, 1294, 1308, 1314, 1334, 1340, 1352, 1382, 1400, 1452, 1460, 1462, 1464, 1493, 1513, 1628, 1646, 1695, 1776, 3059, 3080, 3144, 3147, 3165, 3176, 3185, 3198, 3209, 3217, 3224, 3242
Zero-point energy: 565 kJ/mol
Entropy at 298.15 K (vibrations below 60 cm^-1 counted as 60): 530.0 J/(mol K)
Rotational constants (GHz): 0.854, 0.244, 0.205

**C=CC/C=C/C(F)(F)F, C6H7F3**

Frequencies (harmonic, cm-1): 41, 67, 102, 156, 199, 242, 381, 404, 422, 466, 562, 567, 656, 730, 803, 873, 918, 937, 947, 1002, 1025, 1044, 1136, 1171, 1175, 1257, 1304, 1317, 1328, 1337, 1381, 1458, 1480, 1698, 1736, 3026, 3064, 3144, 3154, 3179, 3201, 3238
Zero-point energy: 313 kJ/mol
Entropy at 298.15 K (vibrations below 60 cm^-1 counted as 60): 399.6 J/(mol K)
Rotational constants (GHz): 3.370, 0.740, 0.696

**Cn1cc2c3c(nnc2n1)C[C@H]3C(C)(C)C, C12H16N4**

Frequencies (harmonic, cm-1): 48, 52, 66, 76, 146, 192, 212, 220, 259, 264, 267, 292, 294, 325, 348, 381, 386, 458, 482, 494, 524, 582, 599, 631, 650, 707, 726, 741, 788, 808, 844, 887, 949, 952, 961, 970, 990, 1017, 1044, 1052, 1057, 1089, 1098, 1113, 1155, 1181, 1200, 1209, 1221, 1232, 1267, 1291, 1306, 1327, 1350, 1375, 1399, 1404, 1408, 1430, 1440, 1459, 1475, 1486, 1488, 1490, 1491, 1502, 1511, 1513, 1523, 1530, 1578, 1663, 3022, 3026, 3033, 3040, 3073, 3073, 3098, 3100, 3102, 3105, 3108, 3114, 3129, 3160, 3172, 3269
Zero-point energy: 703 kJ/mol
Entropy at 298.15 K (vibrations below 60 cm^-1 counted as 60): 504.4 J/(mol K)
Rotational constants (GHz): 0.966, 0.380, 0.296

**C=C[C@H](Cc1ccccc1)O/C=C/[SiH3], C12H16OSi**

Frequencies (harmonic, cm-1): 24, 30, 56, 72, 91, 108, 129, 160, 199, 224, 257, 283, 306, 360, 396, 411, 474, 525, 574, 614, 629, 646, 667, 689, 710, 766, 811, 834, 848, 858, 870, 926, 942, 948, 952, 953, 984, 986, 989, 1004, 1017, 1019, 1030, 1050, 1081, 1110, 1162, 1173, 1190, 1200, 1225, 1234, 1260, 1301, 1314, 1333, 1354, 1364, 1377, 1388, 1463, 1482, 1488, 1534, 1633, 1642, 1655, 1694, 2237, 2244, 2245, 3034, 3050, 3102, 3141, 3160, 3165, 3177, 3179, 3183, 3188, 3196, 3207, 3237
Zero-point energy: 639 kJ/mol
Entropy at 298.15 K (vibrations below 60 cm^-1 counted as 60): 515.7 J/(mol K)
Rotational constants (GHz): 0.835, 0.325, 0.268

**C=C[C@H](Cc1ccccc1)O/C=C\[SiH3], C12H16OSi**

Frequencies (harmonic, cm-1): 13, 33, 49, 56, 77, 82, 93, 115, 204, 231, 267, 326, 338, 363, 412, 420, 455, 526, 575, 597, 629, 662, 686, 701, 711, 731, 764, 780, 834, 858, 898, 925, 944, 947, 952, 954, 963, 972, 987, 1005, 1019, 1020, 1040, 1050, 1073, 1110, 1125, 1164, 1173, 1200, 1222, 1234, 1260, 1297, 1315, 1334, 1352, 1365, 1381, 1400, 1466, 1481, 1488, 1534, 1633, 1652, 1655, 1693, 2239, 2244, 2250, 3020, 3049, 3101, 3142, 3150, 3160, 3164, 3180, 3188, 3193, 3196, 3207, 3238
Zero-point energy: 638 kJ/mol
Entropy at 298.15 K (vibrations below 60 cm^-1 counted as 60): 523.3 J/(mol K)
Rotational constants (GHz): 0.668, 0.449, 0.295